A relaxed molecule: calculated positions (Å); atoms in the order of the SMILES, hydrogens last

COC[C@H](O)C(=O)CO

Double bond: C6=O7

Angles: C1–O2–C3 112°, O2–C3–C4 106°, C3–C4–O5 111°, C3–C4–C6 109°, O5–C4–C6 112°, C4–C6–O7 121°, C4–C6–C8 119°, O7–C6–C8 120°, C6–C8–O9 111°

C1: at (0.916, -2.263, 1.326)
O2: at (0.724, -1.007, 0.707)
C3: at (0.385, -1.133, -0.659)
C4: at (0.262, 0.283, -1.182)
O5: at (1.436, 1.021, -0.930)
C6: at (-0.977, 0.938, -0.586)
O7: at (-2.075, 0.456, -0.766)
C8: at (-0.821, 2.197, 0.224)
O9: at (-2.060, 2.660, 0.675)
H10: at (0.000, -2.857, 1.290)
H11: at (1.184, -2.075, 2.360)
H12: at (1.719, -2.819, 0.835)
H13: at (-0.563, -1.663, -0.784)
H14: at (1.177, -1.662, -1.198)
H15: at (0.113, 0.253, -2.263)
H16: at (1.762, 0.728, -0.073)
H17: at (-0.316, 2.945, -0.391)
H18: at (-0.153, 1.974, 1.063)
H19: at (-2.711, 2.023, 0.354)